A distorted molecule, calculated positions (Å) and forces (kcal/mol/Å, ±0.2). Atoms in the order of the SMILES, hydrogens last

CO[C@@H]1C=C[C@H](CF)C=C1

Energy above the relaxed shape: 13.6 kcal/mol

atom x y z Fx Fy Fz
C1 -0.633 -2.181 -1.031 -0.3 0.2 0.1
O2 0.587 -2.422 -0.357 -0.3 -0.4 0.2
C3 1.111 -1.277 0.319 0.3 0.8 -1.0
C4 0.183 -0.792 1.391 0.7 0.0 -1.0
C5 -0.265 0.460 1.476 -9.3 5.8 -4.8
C6 0.094 1.535 0.496 -0.9 19.5 -22.9
C7 -1.125 2.196 -0.247 -59.3 -163.2 147.6
F8 -1.949 2.722 0.800 13.2 7.5 -24.4
C9 1.030 1.056 -0.572 2.6 -0.8 2.9
C10 1.481 -0.195 -0.652 0.0 -0.5 -0.3
H11 -0.911 -3.117 -1.506 0.3 0.1 0.0
H12 -0.526 -1.406 -1.794 0.0 -0.3 0.1
H13 -1.424 -1.881 -0.338 0.2 0.0 -0.2
H14 2.022 -1.664 0.782 0.0 -0.2 0.2
H15 -0.125 -1.532 2.120 0.5 0.5 0.5
H16 -0.937 0.742 2.277 0.3 -0.1 -0.1
H17 0.563 2.367 1.034 1.6 -1.0 1.2
H18 -0.898 2.857 -0.905 31.6 101.4 -93.1
H19 -1.746 1.315 -0.620 18.6 31.3 -4.3
H20 1.346 1.787 -1.309 0.4 -0.2 -0.1
H21 2.151 -0.483 -1.452 -0.1 -0.4 -0.4